Conformers, computed (gas phase, atoms numbered as in the SMILES, hydrogens last, ±0.4 kJ/mol)

**CC(C)c1cc(N)cc2ccccc12**

conformer	shape	ΔE (kJ/mol)
1	C1-C2-C4-C5 101°; C5-C6-N7-H23 161°	0.00
2	C1-C2-C4-C5 115°; C5-C6-N7-H23 160°	8.29

**C=CO[C@H](/C=C/B(O)O)c1ccco1**

conformer	shape	ΔE (kJ/mol)
1	C1-C2-O3-C4 -1°; C2-O3-C4-C5 -167°; O3-C4-C5-C6 0°; C5-C6-B7-O8 2°; C6-B7-O8-H21 -180°	0.00
2	C1-C2-O3-C4 0°; C2-O3-C4-C5 -75°; O3-C4-C5-C6 141°; C5-C6-B7-O8 1°; C6-B7-O8-H21 180°	3.32
3	C1-C2-O3-C4 1°; C2-O3-C4-C5 -75°; O3-C4-C5-C6 139°; C5-C6-B7-O8 -2°; C6-B7-O8-H21 -1°	3.33

**C=CO[C@H](/C=C\B(O)O)c1ccco1**

conformer	shape	ΔE (kJ/mol)
1	C1-C2-O3-C4 7°; C2-O3-C4-C5 -172°; O3-C4-C5-C6 77°; C5-C6-B7-O8 -31°; C6-B7-O8-H21 -5°	0.00
2	C1-C2-O3-C4 171°; C2-O3-C4-C5 -80°; O3-C4-C5-C6 117°; C5-C6-B7-O8 -12°; C6-B7-O8-H21 180°	6.41
3	C1-C2-O3-C4 -178°; C2-O3-C4-C5 -171°; O3-C4-C5-C6 139°; C5-C6-B7-O8 3°; C6-B7-O8-H21 -179°	16.71
4	C1-C2-O3-C4 4°; C2-O3-C4-C5 -73°; O3-C4-C5-C6 157°; C5-C6-B7-O8 -60°; C6-B7-O8-H21 -5°	18.39

**CC(=O)OOC(=O)COC(F)(F)F**

conformer	shape	ΔE (kJ/mol)
1	C1-C2-O4-O5 178°; C2-O4-O5-C6 -77°; O4-O5-C6-O7 -4°; O5-C6-C8-O9 165°; C6-C8-O9-C10 -90°	0.00
2	C1-C2-O4-O5 178°; C2-O4-O5-C6 -79°; O4-O5-C6-O7 -2°; O5-C6-C8-O9 174°; C6-C8-O9-C10 98°	1.45
3	C1-C2-O4-O5 -179°; C2-O4-O5-C6 78°; O4-O5-C6-O7 4°; O5-C6-C8-O9 -168°; C6-C8-O9-C10 -177°	1.99
4	C1-C2-O4-O5 -178°; C2-O4-O5-C6 79°; O4-O5-C6-O7 0°; O5-C6-C8-O9 -13°; C6-C8-O9-C10 177°	3.18
5	C1-C2-O4-O5 179°; C2-O4-O5-C6 -79°; O4-O5-C6-O7 0°; O5-C6-C8-O9 -4°; C6-C8-O9-C10 -98°	3.31